# Calculated bond dissociation enthalpies (gas phase, 298.15 K, ±0.4 kcal/mol)

## CC(=O)CC(C)(C)Cl

bond: radicals formed | bond dissociation enthalpy (kcal/mol)
C-C: [CH2]C(C)=O + C[C](C)Cl | 80.7
C-C: acetyl radical (C[C]=O) + [CH2]C(C)(C)Cl | 82.3
C-Cl: C[C](C)CC(C)=O + chlorine atom ([Cl]) | 83.9
C-C: methyl radical ([CH3]) + CC(C)(Cl)C[C]=O | 84.4
C-C: C[C](Cl)CC(C)=O + methyl radical ([CH3]) | 87.1
C-H: CC(=O)[CH]C(C)(C)Cl + hydrogen atom ([H]) | 94.0
C-H: [CH2]C(=O)CC(C)(C)Cl + hydrogen atom ([H]) | 96.2
C-H: [CH2]C(C)(Cl)CC(C)=O + hydrogen atom ([H]) | 102.1

## N#CCCN=C[SiH3]

C-C: [CH2]C#N + [CH2]N=C[SiH3] | 70.2
C-N: [CH2]CC#N + [N]=C[SiH3] | 70.8
C-Si: [CH]=NCCC#N + [SiH3] | 82.0
C-H: N#CC[CH]N=C[SiH3] + hydrogen atom ([H]) | 86.0
Si-H: N#CCCN=C[SiH2] + hydrogen atom ([H]) | 90.1
C-H: N#CCCN=[C][SiH3] + hydrogen atom ([H]) | 90.4
C-H: N#C[CH]CN=C[SiH3] + hydrogen atom ([H]) | 94.3
C-C: [C]#N + [CH2]CN=C[SiH3] | 121.6

## C=C(C)C(C)(C)CC

C-C: C=C(C)[C](C)C + ethyl radical ([CH2]C) | 72.8
C-C: C=C(C)[C](C)CC + methyl radical ([CH3]) | 74.1
C-H: [CH2]C(=C)C(C)(C)CC + hydrogen atom ([H]) | 88.7
C-C: [CH2]C(C)(C)C(=C)C + methyl radical ([CH3]) | 89.7
C-C: C=[C]C + CC[C](C)C | 94.0
C-C: C=[C]C(C)(C)CC + methyl radical ([CH3]) | 97.4
C-H: C=C(C)C(C)(C)[CH]C + hydrogen atom ([H]) | 98.6
C-H: [CH2]CC(C)(C)C(=C)C + hydrogen atom ([H]) | 100.8
C-H: [CH2]C(C)(CC)C(=C)C + hydrogen atom ([H]) | 102.2
C-H: [CH]=C(C)C(C)(C)CC + hydrogen atom ([H]) | 111.1

## Oc1nc(Br)co1

O-H: [O]c1nc(Br)co1 + hydrogen atom ([H]) | 77.3
C-Br: Oc1n[c]co1 + bromine atom ([Br]) | 85.5
C-O: hydroxyl radical ([OH]) + Brc1co[c]n1 | 122.5
C-H: Oc1nc(Br)[c]o1 + hydrogen atom ([H]) | 123.9

## OC1CNC(O)C1

C-H: OC1[CH]NC(O)C1 + hydrogen atom ([H]) | 90.2
C-O: OC1C[CH]NC1 + hydroxyl radical ([OH]) | 93.5
C-H: O[C]1CC(O)CN1 + hydrogen atom ([H]) | 94.5
C-O: hydroxyl radical ([OH]) + OC1C[CH]CN1 | 95.2
N-H: OC1C[N]C(O)C1 + hydrogen atom ([H]) | 96.0
C-H: O[C]1CNC(O)C1 + hydrogen atom ([H]) | 96.8
C-H: OC1[CH]C(O)NC1 + hydrogen atom ([H]) | 100.9
O-H: [O]C1CC(O)CN1 + hydrogen atom ([H]) | 103.1
O-H: [O]C1CNC(O)C1 + hydrogen atom ([H]) | 104.2

## CC1(CCO)OCCO1

C-C: methyl radical ([CH3]) + OCC[C]1OCCO1 | 87.4
C-C: C[C]1OCCO1 + [CH2]CO | 88.0
C-C: [CH2]C1(C)OCCO1 + [CH2]O | 90.4
C-H: CC1(C[CH]O)OCCO1 + hydrogen atom ([H]) | 93.5
C-H: CC1(CCO)O[CH]CO1 + hydrogen atom ([H]) | 94.8
C-O: [CH2]CC1(C)OCCO1 + hydroxyl radical ([OH]) | 95.8
C-H: CC1([CH]CO)OCCO1 + hydrogen atom ([H]) | 101.6
C-H: [CH2]C1(CCO)OCCO1 + hydrogen atom ([H]) | 103.5
O-H: CC1(CC[O])OCCO1 + hydrogen atom ([H]) | 106.7